Geometry, calculated (isolated molecules, Å, at the energy minimum)

24
C10H10N2O2
N -2.77 1.38 -0.61
C -0.33 -0.29 -2.60
O 0.45 -0.27 2.79
H 1.92 -3.31 -2.15
C -1.82 0.76 -0.37
H -1.47 1.85 3.82
C 0.49 0.93 0.46
H 0.71 1.71 -0.27
C 0.25 -0.98 -3.66
H -0.98 0.56 -2.79
C 0.09 0.88 2.77
H 0.97 -2.21 -0.15
H 1.38 0.34 0.67
H 0.08 2.65 3.96
H 0.07 -0.66 -4.68
H -0.22 1.13 4.85
C -0.41 1.68 3.93
C -0.08 -0.72 -1.30
C 0.75 -1.83 -1.13
O 0.06 1.62 1.63
C -0.61 0.00 -0.09
N 1.04 -2.04 -3.51
H -0.84 -0.73 0.69
C 1.28 -2.45 -2.26
SMILES: CC(=O)OC[C@@H](C#N)c1ccncc1

15
C5H6ClNO2
C 0.32 -2.39 -0.82
H -0.34 0.80 1.73
O 0.27 -0.04 -0.80
H 0.46 1.95 -0.98
H 0.68 -3.24 -0.25
O 1.16 -1.05 1.00
H 0.78 -2.37 -1.80
C -1.83 1.46 0.42
H -0.76 -2.46 -0.96
H 1.55 1.22 0.23
C -0.46 1.51 0.92
C 0.65 -1.13 -0.08
Cl -0.10 3.13 1.56
C 0.55 1.21 -0.19
N -2.91 1.40 0.01
SMILES: CC(=O)OC[C@@H](Cl)C#N

13
C3H6BNO2
N -0.99 2.59 0.49
H -0.62 -0.38 1.45
H 1.70 0.49 1.74
H -1.60 0.90 -1.48
H 1.69 -1.01 0.80
H 1.91 0.54 -0.01
O -1.38 -0.01 -1.68
C -0.59 1.51 0.60
C 1.39 0.03 0.80
O -0.22 -1.90 -0.88
B -0.61 -0.61 -0.72
H -0.55 -2.27 -1.70
C -0.13 0.12 0.61
SMILES: C[C@@H](C#N)B(O)O

10
C4H4N2
H -0.01 0.85 1.70
C -0.36 -1.08 -1.09
N 1.75 1.64 -1.22
C -0.58 0.30 0.96
N -0.97 -1.71 -1.84
H -1.29 0.97 0.49
C 0.37 -0.28 -0.09
H 1.09 -0.95 0.39
C 1.14 0.78 -0.75
H -1.13 -0.51 1.44
SMILES: CC(C#N)C#N

19
C7H11N
N -0.26 0.81 2.85
H -0.75 -2.50 -0.25
H -0.73 1.16 -1.72
C -1.87 -0.68 -1.03
C 1.11 0.03 0.75
C 0.15 -0.42 -0.35
C -0.96 -1.45 -0.05
H 0.76 -0.76 -1.20
H -2.92 -0.56 -0.76
C -0.94 0.55 -0.85
H 2.71 1.47 1.06
H -1.80 -1.08 -2.04
C 2.02 1.15 0.27
H 2.60 0.81 -0.58
H -1.29 1.18 -0.03
H -1.31 -1.35 0.98
H 1.71 -0.83 1.06
C 0.35 0.46 1.93
H 1.43 2.02 -0.03
SMILES: C[C@@H](C#N)C1CCC1

14
C5H7NO
H -2.50 1.25 0.08
H -0.01 -1.65 0.82
C -0.36 0.98 -0.35
H 1.70 0.56 -0.41
C 0.71 -0.78 -1.62
O -0.57 1.65 0.88
C 0.82 -0.95 0.84
C -1.59 0.76 0.40
H 0.77 -0.36 1.75
N 0.63 -1.39 -2.61
H 1.75 -1.52 0.83
C 0.78 -0.02 -0.37
H -1.72 -0.14 0.99
H -0.41 1.62 -1.22
SMILES: C[C@@H](C#N)[C@H]1CO1